Vibrations, computed (gas phase, harmonic):

NN[C@H]1CC[C@@H]2CCCC[C@H]21, C9H18N2:

Vibrational wavenumbers, cm⁻¹: 57, 133, 154, 178, 239, 293, 314, 332, 336, 388, 411, 449, 489, 553, 599, 705, 771, 802, 845, 858, 864, 894, 918, 940, 960, 966, 980, 1015, 1033, 1067, 1074, 1090, 1114, 1133, 1142, 1168, 1190, 1215, 1226, 1249, 1262, 1281, 1302, 1304, 1315, 1323, 1330, 1341, 1352, 1375, 1375, 1385, 1398, 1403, 1410, 1483, 1490, 1492, 1498, 1507, 1509, 1521, 1688, 2944, 2975, 3002, 3012, 3017, 3018, 3023, 3034, 3047, 3066, 3067, 3074, 3080, 3093, 3108, 3418, 3530, 3577
Zero-point energy: 7.351 eV
Entropy at 298.15 K (vibrations below 60 cm^-1 counted as 60): 410.7 J/(mol K)
Rotational constants (GHz): 1.581, 0.946, 0.657

C[C@H](CB(O)O)n1ncnn1, C4H9BN4O2:

Vibrational wavenumbers, cm⁻¹: 28, 62, 101, 128, 183, 213, 255, 296, 343, 425, 442, 492, 595, 640, 675, 714, 723, 734, 813, 853, 898, 937, 1020, 1029, 1045, 1054, 1093, 1100, 1146, 1161, 1181, 1229, 1265, 1286, 1321, 1362, 1382, 1397, 1412, 1416, 1452, 1467, 1488, 1499, 1510, 3047, 3048, 3077, 3103, 3132, 3145, 3298, 3761, 3844
Zero-point energy: 4.297 eV
Entropy at 298.15 K (vibrations below 60 cm^-1 counted as 60): 423.0 J/(mol K)
Rotational constants (GHz): 1.774, 0.831, 0.630

COC(CCO)(OC)c1ccc(C#N)cc1, C12H15NO3:

Vibrational wavenumbers, cm⁻¹: 40, 48, 69, 96, 102, 115, 128, 142, 156, 173, 196, 248, 262, 277, 298, 317, 357, 359, 408, 412, 465, 478, 540, 555, 563, 652, 659, 703, 761, 796, 804, 860, 865, 931, 978, 988, 1000, 1040, 1059, 1084, 1088, 1103, 1126, 1138, 1181, 1188, 1189, 1197, 1210, 1220, 1225, 1243, 1253, 1304, 1320, 1332, 1339, 1347, 1432, 1464, 1471, 1478, 1494, 1499, 1510, 1520, 1527, 1540, 1544, 1612, 1659, 2281, 3015, 3032, 3032, 3054, 3075, 3101, 3104, 3124, 3148, 3152, 3193, 3203, 3211, 3228, 3861
Zero-point energy: 6.915 eV
Entropy at 298.15 K (vibrations below 60 cm^-1 counted as 60): 541.5 J/(mol K)
Rotational constants (GHz): 0.844, 0.317, 0.275

C#C[C@]1(B(O)OC)C[C@H](Cl)O[C@H](C=C)[C@@H]1CN, C11H17BClNO3:

Vibrational wavenumbers, cm⁻¹: 23, 60, 77, 90, 93, 97, 112, 126, 140, 163, 186, 203, 211, 245, 265, 290, 307, 319, 335, 343, 390, 418, 439, 464, 507, 535, 581, 601, 633, 648, 650, 666, 691, 730, 787, 822, 856, 881, 888, 921, 952, 982, 996, 1008, 1016, 1019, 1046, 1081, 1105, 1117, 1125, 1139, 1153, 1177, 1190, 1206, 1216, 1250, 1276, 1299, 1318, 1338, 1340, 1343, 1356, 1391, 1395, 1417, 1427, 1442, 1453, 1482, 1507, 1510, 1516, 1519, 1655, 1695, 2149, 2987, 3003, 3015, 3052, 3063, 3081, 3090, 3130, 3136, 3151, 3154, 3163, 3253, 3456, 3502, 3593, 3784
Zero-point energy: 7.564 eV
Entropy at 298.15 K (vibrations below 60 cm^-1 counted as 60): 575.2 J/(mol K)
Rotational constants (GHz): 0.475, 0.353, 0.320

C#C[C@]1(B(O)OC)C[C@@H](Cl)O[C@H](C=C)[C@@H]1CN, C11H17BClNO3:

Vibrational wavenumbers, cm⁻¹: 49, 59, 76, 83, 87, 96, 112, 116, 133, 156, 162, 206, 212, 240, 250, 263, 301, 319, 336, 350, 400, 418, 430, 448, 501, 516, 566, 580, 615, 627, 636, 659, 669, 694, 735, 797, 860, 876, 893, 915, 946, 968, 980, 1004, 1023, 1030, 1054, 1073, 1089, 1093, 1137, 1138, 1164, 1175, 1190, 1202, 1216, 1243, 1277, 1283, 1317, 1321, 1340, 1354, 1366, 1376, 1397, 1408, 1418, 1440, 1455, 1481, 1506, 1510, 1511, 1521, 1661, 1695, 2151, 3002, 3043, 3050, 3061, 3076, 3094, 3101, 3128, 3136, 3154, 3156, 3170, 3253, 3458, 3511, 3596, 3872
Zero-point energy: 7.551 eV
Entropy at 298.15 K (vibrations below 60 cm^-1 counted as 60): 581.2 J/(mol K)
Rotational constants (GHz): 0.510, 0.395, 0.318

C#C/C(O)=C\C(=O)CCN, C7H9NO2:

Vibrational wavenumbers, cm⁻¹: 36, 47, 101, 155, 174, 178, 264, 267, 300, 324, 384, 400, 442, 559, 603, 646, 663, 670, 695, 813, 844, 874, 891, 915, 976, 1059, 1086, 1124, 1196, 1227, 1244, 1274, 1353, 1386, 1428, 1436, 1448, 1507, 1652, 1671, 1746, 2164, 3007, 3029, 3076, 3085, 3197, 3460, 3508, 3593, 3827
Zero-point energy: 4.092 eV
Entropy at 298.15 K (vibrations below 60 cm^-1 counted as 60): 430.9 J/(mol K)
Rotational constants (GHz): 2.798, 0.678, 0.571